**Electron affinities of radicals, computed (gas phase, 298.15 K, ±1.8 kJ/mol)**

radical	anion	electron affinity (kJ/mol)
[O]CCCOC=O	O=COCCC[O-]	211.1